## Geometry (calculated, gas phase, Å, at the energy minimum)

### C=CCC(=O)/N=C/SC, C6H9NOS

18
C=CCC(=O)/N=C/SC C6H9NOS
C 2.2247 -0.8390 -2.8848
C 1.5765 -1.3686 -1.8499
C 1.1390 -0.5790 -0.6610
C -0.3128 -0.7790 -0.3043
O -1.0166 -1.6347 -0.7868
N -0.7418 0.1122 0.7176
C -1.9876 0.3992 0.6808
S -2.7716 1.4046 1.8352
C -1.3984 1.7651 2.9357
H 2.5349 -1.4455 -3.7226
H 2.4606 0.2167 -2.9201
H 1.3380 -2.4242 -1.8431
H 1.7038 -0.8641 0.2324
H 1.3187 0.4884 -0.7975
H -2.6531 0.0223 -0.0973
H -1.0243 0.8469 3.3774
H -0.6023 2.2536 2.3826
H -1.7878 2.4252 3.7058

Rotational constants (GHz): 3.992, 0.530, 0.494

### C=CCC(=O)/N=C\SC, C6H9NOS

18
C=CCC(=O)/N=C\SC C6H9NOS
C 3.6325 -0.3550 -1.6577
C 2.8080 -0.6581 -0.6577
C 1.9491 0.3465 0.0363
C 0.4992 -0.0537 0.1194
O 0.0774 -1.1343 -0.2392
N -0.3146 0.9543 0.6780
C -1.5711 0.7020 0.7664
S -2.4456 -0.7191 0.2999
C -4.0967 -0.1339 0.7628
H 4.2467 -1.1088 -2.1274
H 3.7125 0.6571 -2.0327
H 2.7341 -1.6806 -0.3100
H 2.2759 0.5021 1.0695
H 2.0049 1.3252 -0.4418
H -2.2013 1.4782 1.1938
H -4.3728 0.7475 0.1904
H -4.1542 0.0710 1.8285
H -4.7841 -0.9404 0.5215

Rotational constants (GHz): 5.235, 0.568, 0.528

### C=CCC(=O)/N=C/c1ccc(C)cc1, C12H13NO

27
C=CCC(=O)/N=C/c1ccc(C)cc1 C12H13NO
C 3.6058 -2.5343 -3.8085
C 3.7332 -2.0596 -2.5714
C 2.9042 -0.9443 -2.0259
C 2.2649 -1.2709 -0.6982
O 2.5682 -2.2224 -0.0176
N 1.3234 -0.2948 -0.2907
C 0.2756 -0.7464 0.2856
C -0.7679 0.1235 0.8194
C -1.8800 -0.4463 1.4342
C -2.8813 0.3593 1.9653
C -2.7909 1.7460 1.8909
C -3.8564 2.6279 2.4741
C -1.6718 2.3112 1.2659
C -0.6719 1.5170 0.7364
H 2.8707 -2.1311 -4.4930
H 4.2318 -3.3377 -4.1679
H 4.4646 -2.4882 -1.8986
H 3.5123 -0.0516 -1.8488
H 2.1245 -0.6403 -2.7260
H 0.1272 -1.8231 0.4037
H -1.9599 -1.5240 1.4982
H -3.7403 -0.0945 2.4412
H -4.7187 2.0464 2.7923
H -4.1902 3.3674 1.7471
H -3.4756 3.1698 3.3400
H -1.5928 3.3884 1.1986
H 0.1914 1.9525 0.2538

Rotational constants (GHz): 2.622, 0.229, 0.221

### C=CCC(=O)/N=C/c1ccc([N+](=O)[O-])cc1, C11H10N2O3

26
C=CCC(=O)/N=C/c1ccc([N+](=O)[O-])cc1 C11H10N2O3
C 0.4103 -3.4470 4.3654
C 0.8422 -2.2116 4.1231
C 0.1414 -1.2590 3.2112
C 1.0505 -0.6599 2.1673
O 2.2559 -0.7096 2.1996
N 0.3389 0.0518 1.1641
C 0.7643 -0.1057 -0.0280
C 0.1673 0.5999 -1.1669
C -0.9179 1.4637 -0.9904
C -1.4622 2.1268 -2.0763
C -0.9040 1.9141 -3.3309
N -1.4815 2.6160 -4.4869
O -0.9585 2.4356 -5.5761
O -2.4484 3.3344 -4.2847
C 0.1723 1.0683 -3.5378
C 0.7042 0.4058 -2.4393
H -0.4871 -3.8317 3.8984
H 0.9423 -4.1052 5.0360
H 1.7496 -1.8521 4.5902
H -0.2694 -0.4094 3.7662
H -0.7072 -1.7284 2.7114
H 1.6014 -0.7743 -0.2431
H -1.3208 1.6012 0.0021
H -2.3002 2.7974 -1.9736
H 0.5715 0.9411 -4.5313
H 1.5449 -0.2623 -2.5695

Rotational constants (GHz): 2.112, 0.162, 0.157